**Electron affinities of radicals (computed, isolated molecules, 298.15 K, machine-learned potential, ±3 kJ/mol)**

| radical | anion | electron affinity (kJ/mol) |
| --- | --- | --- |
| CC(=O)Oc1ccc2cccc([NH])c2c1 | CC(=O)Oc1ccc2cccc([NH-])c2c1 | 189.4 |
| [CH2]C(=O)Oc1ccc2cccc(N(C)C)c2c1 | [CH2-]C(=O)Oc1ccc2cccc(N(C)C)c2c1 | 218.4 |
| [CH2]C(=O)Oc1ccc2ccccc2c1 | [CH2-]C(=O)Oc1ccc2ccccc2c1 | 219.7 |
| [CH2]C(=O)Oc1ccc2cccc(N)c2c1 | [CH2-]C(=O)Oc1ccc2cccc(N)c2c1 | 222.0 |
| [CH2]C(=O)Oc1ccc2cccc(OC(C)=O)c2c1 | [CH2-]C(=O)Oc1ccc2cccc(OC(C)=O)c2c1 | 233.1 |
| [CH2]C(=O)Oc1cccc2ccc(OC(C)=O)cc12 | [CH2-]C(=O)Oc1cccc2ccc(OC(C)=O)cc12 | 237.8 |